## Electron affinities of radicals, computed (isolated molecules, 298.15 K, ±0.02 eV)

{"radical": "CC[C](N)C(=O)OCS", "anion": "CC[C-](N)C(=O)OCS", "electron_affinity_ev": 1.176}
{"radical": "CCC([NH])C(=O)OCS", "anion": "CCC([NH-])C(=O)OCS", "electron_affinity_ev": 1.438}
{"radical": "CCC(N)C(=O)OC[S]", "anion": "CCC(N)C(=O)OC[S-]", "electron_affinity_ev": 2.491}